Calculated enthalpies of isomers (gas phase, 298.15 K)

**C11H12O3 (±0.2 kcal/mol)**

isomer,enthalpy above the lowest of these (kcal/mol)
CO/C=C/c1cccc(C(=O)OC)c1,0.0
CO/C=C\c1cccc(C(=O)OC)c1,0.6

**C6H12O4 (±0.2 kcal/mol)**

isomer,enthalpy above the lowest of these (kcal/mol)
OCC[C@H](O)[C@H](O)[C@H]1CO1,0.0
OCC[C@H](O)[C@H](O)[C@@H]1CO1,0.3
OCC[C@H](O)[C@@H](O)[C@@H]1CO1,0.6
OCC[C@H](O)[C@@H](O)[C@H]1CO1,0.8

**C6H7N3S (±0.5 kcal/mol)**

isomer,enthalpy above the lowest of these (kcal/mol)
c1nnc2c(n1)CSCC2,0.0
c1csc([C@H]2CN=NN2)c1,16.1
C[C@H](N)C#Cc1nncs1,33.2

**C7H8OS (±0.19 kcal/mol)**

isomer,enthalpy above the lowest of these (kcal/mol)
C/C(O)=C/c1cccs1,0.0
C/C(O)=C\c1cccs1,2.6